Enthalpies of isomers (calculated, isolated molecules, 298.15 K)

C12H25BN4O5 (±0.014 eV)

isomer,relative enthalpy (eV)
CCN1CCC(NO)(NO)[C@@H](C(=O)[C@@H]2CCN(B(O)O)C2)C1,0.000
CCN1CCC(NO)(NO)[C@@H](C(=O)[C@H]2CCN(B(O)O)C2)C1,0.033

C13H19FO (±0.03 eV)

isomer,relative enthalpy (eV)
CC(C)(C)C[C@@H](CO)c1ccc(F)cc1,0.000
C=C[C@@H]1CC[C@@]2(F)CCC[C@@H](C(C)=O)[C@H]12,0.048
CC(C)(C)[C@@H](CO)Cc1ccc(F)cc1,0.086

C6H11F3N2O (±0.02 eV)

isomer,relative enthalpy (eV)
N[C@@H]1NCCC[C@H]1OC(F)(F)F,0.000
CN(C)CN(C=O)CC(F)(F)F,0.388

C12H11NS (±0.01 eV)

isomer,relative enthalpy (eV)
C=C(/C=C/c1ccc(C#N)cc1)SC,0.000
C=C(/C=C\c1ccc(C#N)cc1)SC,0.182

C7H10OS (±0.008 eV)

isomer,relative enthalpy (eV)
OC[C@H]1C=C[C@@H](S)C=C1,0.000
OC[C@H]1C=C[C@H](S)C=C1,0.024

C12H15NO2 (±0.011 eV)

isomer,relative enthalpy (eV)
C=C[C@@H](CN)O/C=C\Oc1ccccc1,0.000
C=C[C@@H](CN)O/C=C/Oc1ccccc1,0.033

C13H12N6O (±0.013 eV)

isomer,relative enthalpy (eV)
C#Cc1nnc2c(C(=C)C(C)C)nnnc2c1/C=N/O,0.000
C#Cc1nnc2c(C(=C)C(C)C)nnnc2c1/C=N\O,0.070

C4H6N2O3 (±0.018 eV)

isomer,relative enthalpy (eV)
N#CCOC(=O)OCN,0.000
O=C1C[C@@H]([N+](=O)[O-])CN1,1.986
N#C[C@@H](CCO)[N+](=O)[O-],3.090
C=C[C@@H](OC=N)[N+](=O)[O-],3.542
C#CC[C@@](N)(O)[N+](=O)[O-],3.852